## Electron affinities of radicals (computed, gas phase, 298.15 K, ±0.02 eV)

{"radical": "CC(C)(C)C([O])(C#N)Cc1ccco1", "anion": "CC(C)(C)C([O-])(C#N)Cc1ccco1", "electron_affinity_ev": 3.117}
{"radical": "CC(C)C(C)([O])C#N", "anion": "CC(C)C(C)([O-])C#N", "electron_affinity_ev": 2.862}
{"radical": "CC(C)C([O])(C#N)CB(O)O", "anion": "CC(C)C([O-])(C#N)CB(O)O", "electron_affinity_ev": 3.559}
{"radical": "CC(C)C(O)(C#N)CB([O])O", "anion": "CC(C)C(O)(C#N)CB([O-])O", "electron_affinity_ev": 4.023}
{"radical": "CC([O])(C#N)B(O)O", "anion": "CC([O-])(C#N)B(O)O", "electron_affinity_ev": 3.154}
{"radical": "CC(O)(C#N)B([O])O", "anion": "CC(O)(C#N)B([O-])O", "electron_affinity_ev": 3.997}
{"radical": "CC([O])(C#N)C#N", "anion": "CC([O-])(C#N)C#N", "electron_affinity_ev": 3.831}
{"radical": "CC([O])(C#N)C(N)=O", "anion": "CC([O-])(C#N)C(N)=O", "electron_affinity_ev": 3.441}
{"radical": "CC(O)(C#N)C([NH])=O", "anion": "CC(O)(C#N)C([NH-])=O", "electron_affinity_ev": 3.944}
{"radical": "CC([O])(C#N)C1CC1", "anion": "CC([O-])(C#N)C1CC1", "electron_affinity_ev": 2.970}
{"radical": "CC([O])(C#N)C1CCC1", "anion": "CC([O-])(C#N)C1CCC1", "electron_affinity_ev": 2.905}
{"radical": "CC([O])(C#N)C1CO1", "anion": "CC([O-])(C#N)C1CO1", "electron_affinity_ev": 3.117}
{"radical": "CC([O])(C#N)C=O", "anion": "CC([O-])(C#N)C=O", "electron_affinity_ev": 3.411}